Deprotonation enthalpies, computed (gas phase, 298.15 K, ±2 kJ/mol):

COCCC(N)(O)C1CO1

ion formed: atom, deprotonation enthalpy (kJ/mol)
- COCCC(N)([O-])C1CO1: O, 1521.7
- COCCC([NH-])(O)C1CO1: N, 1578.3

COCCC(N)(O)CO

- COCCC(N)([O-])CO: O, 1503.0
- COCCC(N)(O)C[O-]: O, 1514.9
- COCCC([NH-])(O)CO: N, 1576.9

COCCC(N)(O)c1ccc(C#N)cc1

- COCCC(N)([O-])c1ccc(C#N)cc1: O, 1480.3
- COCCC([NH-])(O)c1ccc(C#N)cc1: N, 1548.2